Spiral of single atoms of Li, Li28, computed

Start (Å):
Li (-1.81, 0.08, -0.14); Li (-1.44, -1.91, 0.12); Li (0.07, -2.79, -0.11); Li (2.02, -2.50, 0.00); Li (3.32, -1.04, -0.03); Li (3.76, 0.71, 0.06); Li (3.16, 2.57, -0.11); Li (1.83, 3.96, -0.00); Li (0.01, 4.58, -0.03); Li (-1.81, 4.43, 0.03); Li (-3.47, 3.56, 0.07); Li (-4.63, 2.12, -0.01); Li (-5.42, 0.43, -0.07); Li (-5.53, -1.63, 0.11); Li (-4.93, -3.42, 0.03); Li (-3.77, -4.79, 0.02); Li (-2.13, -5.82, 0.01); Li (-0.20, -6.27, -0.02); Li (1.60, -6.44, -0.02); Li (3.39, -5.85, 0.10); Li (4.90, -4.67, -0.20); Li (6.29, -3.24, 0.02); Li (6.97, -1.56, 0.06); Li (7.42, 0.31, -0.02); Li (7.19, 2.18, -0.02); Li (6.48, 3.93, -0.05); Li (5.47, 5.56, 0.07); Li (4.20, 6.98, 0.09)

Relaxed: Li28
Energy released: 885 kcal/mol, ±2%

Relaxed positions (Å):
Li (-0.37, -0.49, -1.14); Li (-0.13, -3.01, 0.08); Li (0.77, -0.50, 1.63); Li (0.42, -3.17, -2.58); Li (2.07, -0.37, -2.85); Li (4.79, -0.28, -1.08); Li (2.21, 1.07, -0.38); Li (1.83, 2.08, 2.38); Li (0.08, 2.23, -2.29); Li (-0.33, 2.00, 0.50); Li (-2.01, 3.97, -0.25); Li (-1.88, 1.80, 2.54); Li (-2.78, 1.00, -0.55); Li (-1.92, -1.17, 1.40); Li (-2.58, -2.79, -1.07); Li (-1.33, -4.17, 2.04); Li (-1.03, -5.49, -0.79); Li (1.89, -3.10, 2.18); Li (2.10, -4.74, -0.41); Li (2.37, -1.86, -0.43); Li (3.76, -3.03, -2.48); Li (4.84, -2.89, 0.52); Li (3.84, -0.38, 1.74); Li (6.79, -0.22, 1.12); Li (4.63, 2.27, 0.56); Li (3.44, 2.43, -2.41); Li (1.75, 3.89, -0.19); Li (-0.25, 4.36, 2.15)

Heated to 2200 K, 1.5 ps at each temperature: Li26 and 2 Li